## Calculated bond strengths of Fc1nnnn1CCl (isolated molecules, 298.15 K, from a machine-learned potential, ±0.5 kcal/mol)

bond  radicals formed         bond dissociation enthalpy (kcal/mol)
C-Cl  [CH2]n1nnnc1F + [Cl]    76.2
C-N   FC1=NN=N[N]1 + [CH2]Cl  87.9
C-H   Fc1nnnn1[CH]Cl + [H]    97.1
C-F   [F] + ClCn1[c]nnn1      129.2